Conformers of COC(=O)N1CC[C@H]1N, computed (gas phase, atoms numbered as in the SMILES, hydrogens last, ±0.1 kcal/mol)

{"conformer": "1", "shape": "C1-O2-C3-O4 2°; O2-C3-N5-C6 -30°; C7-C8-N9-H18 176°", "delta_e_kcal_per_mol": 0.00}
{"conformer": "2", "shape": "C1-O2-C3-O4 -2°; O2-C3-N5-C6 156°; C7-C8-N9-H18 56°", "delta_e_kcal_per_mol": 0.27}
{"conformer": "3", "shape": "C1-O2-C3-O4 2°; O2-C3-N5-C6 -26°; C7-C8-N9-H18 -75°", "delta_e_kcal_per_mol": 3.61}
{"conformer": "4", "shape": "C1-O2-C3-O4 -1°; O2-C3-N5-C6 159°; C7-C8-N9-H18 170°", "delta_e_kcal_per_mol": 4.01}